**Conformers (calculated, gas phase, atoms numbered as in the SMILES, hydrogens last, ±0.004 eV)**

**CC(C)(C)c1nnc(CC[C@H]2C[C@]3(O)OCN[C@H](NO)[C@@H]3N2)o1**

conformer: shape | energy above the lowest (eV)
1: C1-C2-C5-N6 118°; N7-C8-C9-C10 -11°; C8-C9-C10-C11 -67°; C9-C10-C11-C12 -175°; C12-C13-O14-H40 -65°; C12 on C13 equatorial; O14 on C13 axial; N19 on C18 equatorial; N22 on C21 axial | 0.000
2: C1-C2-C5-N6 -127°; N7-C8-C9-C10 -114°; C8-C9-C10-C11 72°; C9-C10-C11-C12 -69°; C12-C13-O14-H40 68°; C12 on C13 equatorial; O14 on C13 axial; N19 on C18 equatorial; N22 on C21 axial; hydrogen bond O14-H···N7 2.20 Å | 0.011
3: C1-C2-C5-N6 4°; N7-C8-C9-C10 -110°; C8-C9-C10-C11 60°; C9-C10-C11-C12 64°; C12-C13-O14-H40 -62°; C12 on C13 equatorial; O14 on C13 axial; N19 on C18 equatorial; N22 on C21 axial; hydrogen bond O20-H···N17 2.17 Å | 0.143
4: C1-C2-C5-N6 115°; N7-C8-C9-C10 -119°; C8-C9-C10-C11 57°; C9-C10-C11-C12 69°; C12-C13-O14-H40 -171°; C12 on C13 axial; O14 on C13 equatorial; N19 on C18 axial; N22 on C21 equatorial | 0.210
5: C1-C2-C5-N6 -122°; N7-C8-C9-C10 -119°; C8-C9-C10-C11 178°; C9-C10-C11-C12 -68°; C12-C13-O14-H40 -64°; C12 on C13 equatorial; O14 on C13 axial; N19 on C18 equatorial; N22 on C21 axial; hydrogen bond O20-H···N22 1.98 Å | 0.226

**c1ccc(-c2coc(C3CC3)n2)cc1**

1: C3-C4-C5-C6 0°; O7-C8-C9-C10 145° | 0.000
2: C3-C4-C5-C6 0°; O7-C8-C9-C10 35° | 0.014

**CS(=O)(=O)[C@@]1(Cc2ccccc2)CC[C@H](C#N)CC1**

1: C1-S2-C5-C6 -81°; S2-C5-C6-C7 63°; C5-C6-C7-C8 -103°; S2 on C5 axial; C6 on C5 equatorial; C16 on C15 axial | 0.000
2: C1-S2-C5-C6 -80°; S2-C5-C6-C7 62°; C5-C6-C7-C8 -103°; S2 on C5 equatorial; C6 on C5 axial; C16 on C15 equatorial | 0.011
3: C1-S2-C5-C6 -54°; S2-C5-C6-C7 -171°; C5-C6-C7-C8 -90°; S2 on C5 axial; C6 on C5 equatorial; C16 on C15 axial | 0.041
4: C1-S2-C5-C6 -164°; S2-C5-C6-C7 -66°; C5-C6-C7-C8 -89°; S2 on C5 equatorial; C6 on C5 axial; C16 on C15 equatorial | 0.145
5: C1-S2-C5-C6 80°; S2-C5-C6-C7 -63°; C5-C6-C7-C8 -82° | 0.166

**COc1ccc(CC(=N)OCBr)cc1**

1: C1-O2-C3-C4 -1°; C5-C6-C7-C8 -93°; C6-C7-C8-N9 2°; C7-C8-O10-C11 -180°; C8-O10-C11-Br12 180° | 0.000
2: C1-O2-C3-C4 180°; C5-C6-C7-C8 -90°; C6-C7-C8-N9 1°; C7-C8-O10-C11 180°; C8-O10-C11-Br12 -178° | 0.000
3: C1-O2-C3-C4 -180°; C5-C6-C7-C8 -117°; C6-C7-C8-N9 -110°; C7-C8-O10-C11 -170°; C8-O10-C11-Br12 82° | 0.002